## Computed bond dissociation enthalpy by substituent (gas phase, 298.15 K, machine-learned potential, ±0.4 kcal/mol)

substituent,molecule,product,bond dissociation enthalpy (kcal/mol)
methoxycarbonyl,COC(=O)C(=O)C(=O)CF,COC(=O)[C]=O + O=[C]CF,69.6
mercapto,O=C(S)C(=O)CF,O=[C]S + O=[C]CF,70.4
H,O=CC(=O)CF,[CH]=O + O=[C]CF,71.3
methyl,CC(=O)C(=O)CF,C[C]=O + O=[C]CF,73.1
carboxymethyl,O=C(O)CC(=O)C(=O)CF,O=[C]CC(=O)O + O=[C]CF,74.5
hydroxy,O=C(O)C(=O)CF,O=[C]O + O=[C]CF,79.8